Bond dissociation enthalpies of CP(C)c1cccc(P(C)(C)=O)c1 (calculated, gas phase, 298.15 K, from a machine-learned potential, ±2 kJ/mol):

| bond | radicals formed | bond dissociation enthalpy (kJ/mol) |
| --- | --- | --- |
| C-P | [CH3] (methyl radical) + C[P]c1cccc(P(C)(C)=O)c1 | 294.0 |
| C-P | C[P]C + CP(C)(=O)c1c[c]ccc1 | 358.2 |
| C-P | CP(C)c1c[c]ccc1 + C[P](C)=O | 406.7 |
| C-P | CP(C)c1cccc([P](C)=O)c1 + [CH3] (methyl radical) | 357.7 |
| C-H | [CH2]P(C)c1cccc(P(C)(C)=O)c1 + [H] (hydrogen atom) | 406.8 |
| C-H | CP(C)c1[c]ccc(P(C)(C)=O)c1 + [H] (hydrogen atom) | 466.6 |
| C-H | CP(C)c1c[c]cc(P(C)(C)=O)c1 + [H] (hydrogen atom) | 470.1 |
| C-H | CP(C)c1cc[c]c(P(C)(C)=O)c1 + [H] (hydrogen atom) | 466.4 |
| C-H | [CH2]P(C)(=O)c1cccc(P(C)C)c1 + [H] (hydrogen atom) | 431.2 |
| C-H | CP(C)c1[c]c(P(C)(C)=O)ccc1 + [H] (hydrogen atom) | 461.9 |